## Conformers (calculated, gas phase, atoms numbered as in the SMILES, hydrogens last, ±0.1 kcal/mol)

### C=C[C@H]([SiH3])OC/C=C/F

conformer: shape | energy above the lowest (kcal/mol)
1: C1-C2-C3-Si4 -108°; C2-C3-O5-C6 -65°; C3-O5-C6-C7 -69°; O5-C6-C7-C8 117° | 0.00
2: C1-C2-C3-Si4 103°; C2-C3-O5-C6 -78°; C3-O5-C6-C7 -74°; O5-C6-C7-C8 118° | 0.03
3: C1-C2-C3-Si4 102°; C2-C3-O5-C6 -79°; C3-O5-C6-C7 170°; O5-C6-C7-C8 115° | 0.75
4: C1-C2-C3-Si4 -106°; C2-C3-O5-C6 -70°; C3-O5-C6-C7 174°; O5-C6-C7-C8 117° | 1.01
5: C1-C2-C3-Si4 -107°; C2-C3-O5-C6 -67°; C3-O5-C6-C7 -179°; O5-C6-C7-C8 0° | 1.03

### COC(=O)CNc1cccc(C)c1

1: C1-O2-C3-O4 -1°; O2-C3-C5-N6 169°; C3-C5-N6-C7 162°; C5-N6-C7-C8 20° | 0.00
2: C1-O2-C3-O4 1°; O2-C3-C5-N6 -169°; C3-C5-N6-C7 -162°; C5-N6-C7-C8 163° | 0.03
3: C1-O2-C3-O4 -1°; O2-C3-C5-N6 154°; C3-C5-N6-C7 -63°; C5-N6-C7-C8 162° | 0.98
4: C1-O2-C3-O4 0°; O2-C3-C5-N6 155°; C3-C5-N6-C7 -63°; C5-N6-C7-C8 -21° | 0.98
5: C1-O2-C3-O4 -3°; O2-C3-C5-N6 -37°; C3-C5-N6-C7 -56°; C5-N6-C7-C8 161° | 1.04

### C#CCC[C@H](F)CC=C

1: C2-C3-C4-C5 -65°; C3-C4-C5-F6 -62°; C4-C5-C7-C8 -71°; C5-C7-C8-C9 119° | 0.00
2: C2-C3-C4-C5 -66°; C3-C4-C5-F6 -61°; C4-C5-C7-C8 179°; C5-C7-C8-C9 120° | 0.08
3: C2-C3-C4-C5 -66°; C3-C4-C5-F6 -64°; C4-C5-C7-C8 56°; C5-C7-C8-C9 -121° | 0.11
4: C2-C3-C4-C5 56°; C3-C4-C5-F6 179°; C4-C5-C7-C8 54°; C5-C7-C8-C9 -125° | 0.38
5: C2-C3-C4-C5 -66°; C3-C4-C5-F6 -60°; C4-C5-C7-C8 -66°; C5-C7-C8-C9 -110° | 0.53

### C#CC/C(=N/C)C(=O)OC

1: C2-C3-C4-N5 -127°; C3-C4-C7-O8 -137°; C4-C7-O9-C10 -177° | 0.00
2: C2-C3-C4-N5 -127°; C3-C4-C7-O8 56°; C4-C7-O9-C10 178° | 0.49

### C[Si](C)(C)COC(=N)Cc1ccc(N)cc1

1: C1-Si2-C5-O6 -59°; Si2-C5-O6-C7 176°; C5-O6-C7-N8 0°; O6-C7-C9-C10 177°; C7-C9-C10-C11 94° | 0.00
2: C1-Si2-C5-O6 -66°; Si2-C5-O6-C7 -94°; C5-O6-C7-N8 -7°; O6-C7-C9-C10 -75°; C7-C9-C10-C11 -92° | 0.20
3: C1-Si2-C5-O6 55°; Si2-C5-O6-C7 -94°; C5-O6-C7-N8 -1°; O6-C7-C9-C10 -180°; C7-C9-C10-C11 -90° | 0.36
4: C1-Si2-C5-O6 56°; Si2-C5-O6-C7 -93°; C5-O6-C7-N8 -1°; O6-C7-C9-C10 -179°; C7-C9-C10-C11 -93° | 0.40

### O=C(O)[C@H]1NCC[C@@H]1/C=N/O

1: O1-C2-O3-H12 177°; O1-C2-C4-N5 -169°; C7-C8-C9-N10 -107°; C9-N10-O11-H21 177°; hydrogen bond O3-H···N5 1.87 Å | 0.00
2: O1-C2-O3-H12 179°; O1-C2-C4-N5 -174°; C7-C8-C9-N10 -1°; C9-N10-O11-H21 -179°; hydrogen bond O3-H···N5 1.90 Å | 1.51
3: O1-C2-O3-H12 -178°; O1-C2-C4-N5 -7°; C7-C8-C9-N10 -142°; C9-N10-O11-H21 -179°; hydrogen bond O3-H···N10 1.90 Å; hydrogen bond N5-H···O1 2.21 Å | 2.04
4: O1-C2-O3-H12 178°; O1-C2-C4-N5 -167°; C7-C8-C9-N10 115°; C9-N10-O11-H21 -178°; hydrogen bond O3-H···N5 1.90 Å | 2.80
5: O1-C2-O3-H12 -1°; O1-C2-C4-N5 -23°; C7-C8-C9-N10 124°; C9-N10-O11-H21 -180°; hydrogen bond N5-H···O1 2.25 Å | 3.51